Computed proton affinities (isolated molecules, 298.15 K, ±0.03 eV)

O=CC=C=Cc1ccc(C(F)(F)F)cc1

{"ion_formed": "[OH+]=CC=C=Cc1ccc(C(F)(F)F)cc1", "atom": "O", "proton_affinity_ev": 8.484}

CS(=O)(=O)c1cccc(OCO)c1

{"ion_formed": "CS(=O)(=[OH+])c1cccc(OCO)c1", "atom": "O", "proton_affinity_ev": 8.693}
{"ion_formed": "CS(=O)(=O)c1cccc([OH+]CO)c1", "atom": "O", "proton_affinity_ev": 7.918}
{"ion_formed": "CS(=O)(=O)c1cccc(OC[OH2+])c1", "atom": "O", "proton_affinity_ev": 7.889}

CP(C)CC(=O)C=C(O)c1ccc(N)cc1

{"ion_formed": "C[PH+](C)CC(=O)C=C(O)c1ccc(N)cc1", "atom": "P", "proton_affinity_ev": 10.261}
{"ion_formed": "CP(C)CC(=[OH+])C=C(O)c1ccc(N)cc1", "atom": "O", "proton_affinity_ev": 9.675}
{"ion_formed": "CP(C)CC(=O)C=C(O)c1ccc([NH3+])cc1", "atom": "N", "proton_affinity_ev": 9.010}